Reaction enthalpies from bond strengths, computed (isolated molecules, 298.15 K, bond dissociation enthalpies in kJ/mol, machine-learned potential, ±2 kJ/mol)

OCCc1cccs1 (2-(2-hydroxyethyl)thiophene) + CCl (chloromethane) -> CC(CO)c1cccs1 + Cl (hydrogen chloride)
Broken: C-H in OCCc1cccs1 (2-(2-hydroxyethyl)thiophene) 362.9, C-Cl in CCl (chloromethane) 349.7
Formed: C-C in CC(CO)c1cccs1 317.3, H-Cl in Cl (hydrogen chloride) 431.1
ΔH = 712.6 - 748.4 = -35.8 kJ/mol

CC=[N+]=[N-] + N (ammonia) -> [N-]=[N+]=CN + C (methane)
Broken: C-C in CC=[N+]=[N-] 360.4, N-H in N (ammonia) 448.6
Formed: C-N in [N-]=[N+]=CN 337.4, C-H in C (methane) 438.0
ΔH = 809.0 - 775.4 = 33.6 kJ/mol

O=[N+]([O-])OCc1ccncc1 + F (hydrogen fluoride) -> Fc1ccncc1 + CO[N+](=O)[O-] (methyl nitrate)
Broken: C-C in O=[N+]([O-])OCc1ccncc1 423.2, F-H in F (hydrogen fluoride) 570.3
Formed: C-F in Fc1ccncc1 528.0, C-H in CO[N+](=O)[O-] (methyl nitrate) 419.3
ΔH = 993.5 - 947.3 = 46.2 kJ/mol

N#CCNc1cccc(S)c1 + OO (hydrogen peroxide) -> OCNc1cccc(S)c1 + N#CO
Broken: C-C in N#CCNc1cccc(S)c1 453.8, O-O in OO (hydrogen peroxide) 209.5
Formed: C-O in OCNc1cccc(S)c1 376.0, C-O in N#CO 491.9
ΔH = 663.3 - 867.9 = -204.6 kJ/mol